Calculated geometry of C=C[C@@H]1CN[C@@]2(N(C)CO)Nc3ccnnc3O[C@@H](P(C)C)[C@@H]12, C15H24N5O2P (gas phase, Å, at the energy minimum)

Rotational constants (GHz): 0.285, 0.247, 0.175

47
C15H24N5O2P
C -1.02 -4.06 -1.03
C -1.39 -2.78 -1.06
C -1.06 -1.77 0.00
C -2.32 -1.42 0.85
N -2.48 0.04 0.85
C -1.15 0.57 0.52
N -1.14 1.95 0.07
C -1.67 2.20 -1.27
C -1.67 2.89 1.03
O -3.06 2.81 1.26
N -0.42 0.42 1.78
C 0.89 0.88 1.93
C 1.27 1.72 2.95
C 2.62 2.04 3.07
N 3.57 1.58 2.26
N 3.21 0.74 1.28
C 1.94 0.40 1.13
O 1.72 -0.56 0.19
C 0.85 -0.19 -0.89
P 1.43 -0.96 -2.48
C 2.99 -0.01 -2.62
C 2.15 -2.54 -1.89
C -0.61 -0.41 -0.54
H -1.33 -4.75 -1.80
H -0.39 -4.44 -0.24
H -2.02 -2.43 -1.87
H -0.28 -2.17 0.65
H -2.19 -1.78 1.87
H -3.22 -1.89 0.44
H -3.09 0.30 0.08
H -1.71 3.27 -1.42
H -2.69 1.81 -1.42
H -1.02 1.77 -2.03
H -1.12 2.78 1.97
H -1.49 3.90 0.66
H -3.24 1.91 1.58
H -1.01 0.70 2.54
H 0.55 2.13 3.65
H 2.97 2.70 3.85
H 0.97 0.89 -1.07
H 2.78 1.02 -2.90
H 3.56 -0.02 -1.69
H 3.60 -0.45 -3.42
H 2.76 -2.95 -2.70
H 1.37 -3.26 -1.66
H 2.78 -2.39 -1.02
H -1.18 -0.22 -1.46